Isomers of C10H11ClF2N2O2, computed (gas phase, 298.15 K, ±0.3 kcal/mol)

isomer,ΔH relative to the lowest isomer listed (kcal/mol)
C#C[C@]1(C(C)=O)C[C@]1(N(C)C(N)=O)C(F)(F)Cl,0.0
C#C[C@]1(C(C)=O)C[C@@]1(N(C)C(N)=O)C(F)(F)Cl,3.6